Computed reaction thermochemistry (isolated molecules, 298.15 K, ±0.017 to 0.04 eV)

reaction	heat of reaction (eV)
C=CC=CCl + [H][H] ⇌ CCC=CCl	-1.155
C=CC=CCl + O ⇌ CC(O)C=CCl	-0.340
C=CC=CCl + O ⇌ OCCC=CCl	-0.226
C=CC=CCl + C=CC=C ⇌ ClC=CC1CC=CCC1	-1.551
C=CC=CO + BrBr ⇌ C=CC(Br)C(O)Br	-1.031
C=CC=CO + C=CC=C ⇌ OC=CC1CC=CCC1	-1.527
C=CC=CO + C ⇌ C=CC + C=CO	0.325
C=CC=CO + Cl ⇌ CC(Cl)C=CO	-0.559
C=CC=CS(C)(=O)=O + O ⇌ CS(=O)(=O)C=CCCO	-0.243
C=CC=CS(C)(=O)=O + [H][H] ⇌ CCC=CS(C)(=O)=O	-1.185
C=CC=CS(C)(=O)=O + O ⇌ C=CC(O)CS(C)(=O)=O	-0.402
C=CC=CS(C)(=O)=O + Cl ⇌ C=CC(Cl)CS(C)(=O)=O	-0.486
C=CC=Cc1ccc(C#N)cc1 + ClCl ⇌ C=CC=Cc1ccc(C#N)c(Cl)c1 + Cl	-1.185
C=CC=Cc1ccc(C#N)cc1 + ClCl ⇌ C=CC=Cc1ccc(C#N)cc1Cl + Cl	-1.192
C=CC=Cc1ccc(C#N)cc1 + C=CC=C ⇌ C=CC1CC=CCC1c1ccc(C#N)cc1	-1.422
C=CC=Cc1ccc(C#N)cc1 + Br ⇌ C=CC(Br)Cc1ccc(C#N)cc1	-0.434
C=CCC=CC=CC=O + Cl ⇌ C=CCC=CCC(Cl)C=O	-0.222
C=CCC=CC=CC=O + C=C ⇌ C=CCC1C=CC(C=O)CC1	-1.523
C=CCC=CC=CC=O + Cl ⇌ CC(Cl)CC=CC=CC=O	-0.769
C=CCC=CC=CC=O + Br ⇌ CC(Br)CC=CC=CC=O	-0.844
C=CCC=CC=Cc1ccncc1 + Br ⇌ BrCCCC=CC=Cc1ccncc1	-0.778
C=CCC=CC=Cc1ccncc1 + Cl ⇌ CC(Cl)CC=CC=Cc1ccncc1	-0.782
C=CCC=CC=Cc1ccncc1 + ClCl ⇌ C=CCC=CC=Cc1ccncc1Cl + Cl	-1.170
C=CCC=CC=Cc1ccncc1 + C=CC=C ⇌ C(C=Cc1ccncc1)=CCC1CC=CCC1	-1.748